## Computed bond dissociation enthalpies of COC(=O)C1CCC(=O)C(c2ccccc2)C1 (isolated molecules, 298.15 K, ±3 kJ/mol)

bond: radicals formed, bond dissociation enthalpy (kJ/mol)
- C-H: COC(=O)C1CCC(=O)C(c2cc[c]cc2)C1 + [H], 472
- C-H: COC(=O)C1CCC(=O)C(c2c[c]ccc2)C1 + [H], 471
- C-H: COC(=O)C1CCC(=O)C(c2[c]cccc2)C1 + [H], 471
- C-O: C[O] + O=[C]C1CCC(=O)C(c2ccccc2)C1, 420
- C-H: [CH2]OC(=O)C1CCC(=O)C(c2ccccc2)C1 + [H], 416
- C-H: COC(=O)C1[CH]C(c2ccccc2)C(=O)CC1 + [H], 415
- C-H: COC(=O)C1[CH]CC(=O)C(c2ccccc2)C1 + [H], 415
- C-C: COC(=O)C1C[CH]C(=O)CC1 + [c]1ccccc1, 390
- C-C: CO[C]=O + O=C1CC[CH]CC1c1ccccc1, 387
- C-H: COC(=O)C1C[CH]C(=O)C(c2ccccc2)C1 + [H], 387
- C-H: COC(=O)[C]1CCC(=O)C(c2ccccc2)C1 + [H], 384
- C-O: [CH3] + [O]C(=O)C1CCC(=O)C(c2ccccc2)C1, 367
- C-H: COC(=O)C1CCC(=O)[C](c2ccccc2)C1 + [H], 351